Heats of reaction (computed, gas phase, 298.15 K, from a machine-learned potential, ±2 kJ/mol)

reaction: reaction enthalpy (kJ/mol) | ΔG (kJ/mol)
CSCC(=O)OCN + ClCl → CSC(Cl)C(=O)OCN + Cl: -107.6 | -104.7
CSCC(=O)OCN + OO → CS(=O)CC(=O)OCN + O: -215.6 | -208.1
CSCC(=O)OCN + C → CC(=O)OCN + CSC: 8.0 | -2.3
CSCC(=O)OCN + C → CCSC + NCOC=O: 35.9 | 26.4
CSCC(=O)OCN + O → CSCC(=O)O + NCO: 18.1 | 12.5
CSCC(=O)OCN + ClCl → CSCC(=O)OC(N)Cl + Cl: -127.1 | -123.3
C#CC=C[N+](=O)[O-] + BrBr → C#CC(Br)C(Br)[N+](=O)[O-]: -73.0 | -25.6
C#CC=C[N+](=O)[O-] + Cl → C#CC(Cl)C[N+](=O)[O-]: -40.1 | 3.8
C#CC=C[N+](=O)[O-] + O → C#CC(O)C[N+](=O)[O-]: -33.4 | 14.7
C#CC=C[N+](=O)[O-] + C → C#C + CC=C[N+](=O)[O-]: 22.1 | 21.7
C#CC=C[N+](=O)[O-] + Br → C#CCC(Br)[N+](=O)[O-]: -46.9 | -2.7
C#CC=C[N+](=O)[O-] + C → C#CC + C=C[N+](=O)[O-]: 16.8 | 12.3
C#CC=C[N+](=O)[O-] + C=CC=C → C#CC1CC=CCC1[N+](=O)[O-]: -173.0 | -111.8
C#CC=C[N+](=O)[O-] + [H][H] → C=CC=C[N+](=O)[O-]: -185.9 | -148.3
COCC=CC=CCO + O → COCCC(O)C=CCO: -32.7 | 18.9
COCC=CC=CCO + O → COCC(O)CC=CCO: -35.7 | 18.4
COCC=CC=CCO + ClCl → COCC=CC=CC(O)Cl + Cl: -137.9 | -134.2
COCC=CC=CCO + BrBr → COCC=CC(Br)C(Br)CO: -106.6 | -56.4
COCC=CC=CCO + BrBr → COCC(Br)C(Br)C=CCO: -99.3 | -47.8
COCC=CC=CCO + [H][H] → COCC=CCCCO: -101.2 | -63.7
COCC=CC=CCO + Cl → COCC=CC(Cl)CCO: -45.7 | 1.1
COCC=CC=CCO + Br → COCC(Br)CC=CCO: -59.4 | -12.7
BrCC=C=CC1CO1 + C → C=C=CC1CO1 + CCBr: 13.4 | 5.7
BrCC=C=CC1CO1 + ClCl → ClC(Br)C=C=CC1CO1 + Cl: -103.9 | -100.5
BrCC=C=CC1CO1 + O → OCC(O)C=C=CCBr: -92.5 | -47.5
BrCC=C=CC1CO1 + C=CC=C → BrCC=C1CC=CCC1C1CO1: -215.8 | -151.9
BrCC=C=CC1CO1 + Br → BrCC=CC(Br)C1CO1: -111.9 | -65.7
BrCC=C=CC1CO1 + [H][H] → BrCC=CCC1CO1: -168.9 | -131.4
BrCC=C=CC1CO1 + O → OC(C=CC1CO1)CBr: -92.2 | -43.5
BrCC=C=CC1CO1 + [H][H] → BrCCC=CC1CO1: -169.1 | -130.6
CCC#CCCC + ClCl → CCC#CCCCCl + Cl: -122.5 | -118.8
CCC#CCCC + C → CC + CCC#CCC: 12.7 | 10.7
CCC#CCCC + [H][H] → CCC=CCCC: -160.1 | -121.9
CCC#CCCC + ClCl → CCC#CCC(C)Cl + Cl: -132.7 | -129.8
[N-]=[N+]=NCC1CO1 + ClCl → [N-]=[N+]=NCC1OC1Cl + Cl: -126.2 | -124.5
[N-]=[N+]=NCC1CO1 + C#C → c1cn(CC2CO2)nn1: -277.5 | -225.7
[N-]=[N+]=NCC1CO1 + [H][H] → NCC1CO1 + N#N: -322.7 | -330.0
[N-]=[N+]=NCC1CO1 + O → [N-]=[N+]=NCC(O)CO: -98.3 | -52.4
[N-]=[N+]=NCC1CO1 + ClCl → [N-]=[N+]=NC(Cl)C1CO1 + Cl: -122.9 | -119.7
[N-]=[N+]=NCC1CO1 + C → CC1CO1 + CN=[N+]=[N-]: 15.0 | 4.7
C=CCC(=O)CCl + CO → C=CCC(O)(CCl)OC: -54.1 | 4.4
C=CCC(=O)CCl + CN → C=CCC(CCl)=NC + O: -10.8 | -4.8
C=CCC(=O)CCl + Br → O=C(CCl)CCCBr: -78.7 | -31.6
C=CCC(=O)CCl + O → C=CCC(=O)CO + Cl: 6.2 | 10.1
C=CCC(=O)CCl + [H][H] → C=CCC(O)CCl: -79.1 | -40.7
C=CCC(=O)CCl + [H][H] → CCCC(=O)CCl: -130.8 | -94.1
C=CCC(=O)CCl + NO → C=CCC(CCl)=NO + O: -53.6 | -46.1
C=CCC(=O)CCl + C=CC=C → O=C(CCl)CC1CC=CCC1: -169.3 | -105.9
CC(=O)CC#CCS + ClCl → CC(=O)CC#CC(S)Cl + Cl: -104.1 | -100.5
CC(=O)CC#CCS + [H][H] → CC(=O)CC=CCS: -173.9 | -134.9
CC(=O)CC#CCS + C#N → CC(O)(C#N)CC#CCS: -49.8 | 0.0
CC(=O)CC#CCS + CO → COC(C)(O)CC#CCS: -44.0 | 13.7
CC(=O)CC#CCS + O → CC(O)(O)CC#CCS: -30.8 | 20.8
CC(=O)CC#CCS + NO → CC(CC#CCS)=NO + O: -44.5 | -38.7
CC(=O)CC#CCS + [H][H] → CC(O)CC#CCS: -68.3 | -29.0
CC(=O)CC#CCS + ClCl → CC(=O)C(Cl)C#CCS + Cl: -103.8 | -101.7
C=Cc1c[nH]c(S)n1 + Cl → Sc1nc(CCCl)c[nH]1: -53.1 | -10.4
C=Cc1c[nH]c(S)n1 + O → CC(O)c1c[nH]c(S)n1: -41.0 | 4.6
C=Cc1c[nH]c(S)n1 + Br → CC(Br)c1c[nH]c(S)n1: -65.5 | -21.5
C=Cc1c[nH]c(S)n1 + O[N+](=O)[O-] → C=Cc1nc(S)[nH]c1[N+](=O)[O-] + O: -121.2 | -113.7
C=Cc1c[nH]c(S)n1 + Br → Sc1nc(CCBr)c[nH]1: -62.6 | -18.8
C=Cc1c[nH]c(S)n1 + [H][H] → CCc1c[nH]c(S)n1: -115.4 | -82.0
C=Cc1c[nH]c(S)n1 + C → C=C + Cc1c[nH]c(S)n1: 31.3 | 25.6
C=Cc1c[nH]c(S)n1 + O → OCCc1c[nH]c(S)n1: -36.4 | 11.1
CC(C)C(C)CCF + ClCl → CC(C)C(C)CC(F)Cl + Cl: -134.0 | -130.2
CC(C)C(C)CCF + ClCl → CC(CCF)C(C)(C)Cl + Cl: -139.9 | -135.6
CC(C)C(C)CCF + C → CC + CCC(C)CCF: 14.6 | 10.3
CC(C)C(C)CCF + C → CCC(C)C + CCCF: 9.3 | -0.9
OCCC=CCS + Cl → OCCCC(Cl)CS: -62.9 | -16.1
OCCC=CCS + ClCl → OC(Cl)CC=CCS + Cl: -144.5 | -141.2
OCCC=CCS + Br → OCCC(Br)CCS: -68.8 | -21.9
OCCC=CCS + C → CC=CCS + CCO: 13.4 | 3.7
OCCC=CCS + BrBr → OCCC(Br)C(Br)CS: -124.3 | -73.7
OCCC=CCS + C → C=CCCO + CCS: 20.8 | 12.9
OCCC=CCS + [H][H] → OCCCCCS: -111.4 | -76.0
OCCC=CCS + ClCl → OCCC=CC(S)Cl + Cl: -108.2 | -105.1
SC1CCN=N1 + ClCl → SC1CC(Cl)N=N1 + Cl: -118.4 | -113.3
SC1CCN=N1 + ClCl → SC1N=NCC1Cl + Cl: -119.5 | -115.7